## Calculated electron affinities of radicals (gas phase, 298.15 K, ±0.5 kcal/mol)

| radical | anion | electron affinity (kcal/mol) |
| --- | --- | --- |
| OC(C[S])CS | OC(C[S-])CS | 59.5 |
| OC(C[S])CC(F)(F)F | OC(C[S-])CC(F)(F)F | 63.8 |
| [N-]=[N+]=NCC(O)CC[O] | [N-]=[N+]=NCC(O)CC[O-] | 66.6 |
| [O]C(CCl)CCO | [O-]C(CCl)CCO | 67.3 |
| [N-]=[N+]=NCC([O])CCO | [N-]=[N+]=NCC([O-])CCO | 69.3 |
| [C]#CCN=C(C)OC | [C-]#CCN=C(C)OC | 71.3 |
| [C]#CCC(=NC)OC | [C-]#CCC(=NC)OC | 72.8 |